**Conformers (calculated, isolated molecules, atoms numbered as in the SMILES, hydrogens last, ±0.4 kJ/mol)**

CC[C@@H]1CCC[C@@H]1C(=O)O

conformer: shape | relative energy (kJ/mol)
1: C1-C2-C3-C4 -64°; C6-C7-C8-O9 -36°; C7-C8-O10-H24 177° | 0.0
2: C1-C2-C3-C4 -63°; C6-C7-C8-O9 139°; C7-C8-O10-H24 -179° | 3.8
3: C1-C2-C3-C4 -159°; C6-C7-C8-O9 -25°; C7-C8-O10-H24 178° | 5.9
4: C1-C2-C3-C4 60°; C6-C7-C8-O9 -11°; C7-C8-O10-H24 180° | 8.1
5: C1-C2-C3-C4 65°; C6-C7-C8-O9 -171°; C7-C8-O10-H24 177° | 11.5

CC[C@@H]1CCC[C@H]1C(=O)O

1: C1-C2-C3-C4 -61°; C6-C7-C8-O9 15°; C7-C8-O10-H24 -177° | 0.0
2: C1-C2-C3-C4 -64°; C6-C7-C8-O9 100°; C7-C8-O10-H24 177° | 1.6
3: C1-C2-C3-C4 -63°; C6-C7-C8-O9 -140°; C7-C8-O10-H24 177° | 3.4
4: C1-C2-C3-C4 58°; C6-C7-C8-O9 14°; C7-C8-O10-H24 -177° | 4.9
5: C1-C2-C3-C4 -67°; C6-C7-C8-O9 104°; C7-C8-O10-H24 178° | 6.9

CC[C@@H]1CCC[C@@H]1C(C)=O

1: C1-C2-C3-C4 -63°; C6-C7-C8-C9 146° | 0.0
2: C1-C2-C3-C4 -63°; C6-C7-C8-C9 98° | 1.8
3: C1-C2-C3-C4 178°; C6-C7-C8-C9 95° | 2.9
4: C1-C2-C3-C4 -73°; C6-C7-C8-C9 39° | 6.9
5: C1-C2-C3-C4 55°; C6-C7-C8-C9 164° | 7.5

CC[C@@H]1CCC[C@H]1C(C)=O

1: C1-C2-C3-C4 -178°; C6-C7-C8-C9 -86° | 0.0
2: C1-C2-C3-C4 -64°; C6-C7-C8-C9 -74° | 1.2
3: C1-C2-C3-C4 -180°; C6-C7-C8-C9 -88° | 1.9
4: C1-C2-C3-C4 -177°; C6-C7-C8-C9 64° | 4.0
5: C1-C2-C3-C4 -64°; C6-C7-C8-C9 38° | 4.3